Bond dissociation enthalpies, calculated (gas phase, 298.15 K, ±2 kJ/mol)

CCCC(CC)CNC(C)=O

bond: radicals formed; bond dissociation enthalpy (kJ/mol)
- C-C: [CH3] (methyl radical) + [CH2]CC(CC)CNC(C)=O; 372
- C-C: [CH2]C (ethyl radical) + [CH2]C(CC)CNC(C)=O; 368
- C-C: [CH2]CC + CC[CH]CNC(C)=O; 368
- C-C: CCC[CH]CNC(C)=O + [CH2]C (ethyl radical); 363
- C-C: [CH2]C(CCC)CNC(C)=O + [CH3] (methyl radical); 372
- C-C: CC[CH]CCC + [CH2]NC(C)=O; 341
- C-N: [CH2]C(CC)CCC + CC([NH])=O; 401
- C-N: CCCC(CC)C[NH] + C[C]=O (acetyl radical); 405
- C-C: CCCC(CC)CN[C]=O + [CH3] (methyl radical); 369
- C-H: [CH2]CCC(CC)CNC(C)=O + [H] (hydrogen atom); 426
- C-H: C[CH]CC(CC)CNC(C)=O + [H] (hydrogen atom); 410
- C-H: CC[CH]C(CC)CNC(C)=O + [H] (hydrogen atom); 410
- C-H: CCC[C](CC)CNC(C)=O + [H] (hydrogen atom); 406
- C-H: C[CH]C(CCC)CNC(C)=O + [H] (hydrogen atom); 409
- C-H: [CH2]CC(CCC)CNC(C)=O + [H] (hydrogen atom); 423
- C-H: CCCC([CH]NC(C)=O)CC + [H] (hydrogen atom); 391
- N-H: CCCC(CC)C[N]C(C)=O + [H] (hydrogen atom); 445
- C-H: [CH2]C(=O)NCC(CC)CCC + [H] (hydrogen atom); 412

CC(=O)c1cccc2ccc(C=O)cc12

- C-C: [CH3] (methyl radical) + O=[C]c1cccc2ccc(C=O)cc12; 347
- C-C: C[C]=O (acetyl radical) + O=Cc1ccc2ccc[c]c2c1; 399
- C-C: CC(=O)c1cccc2cc[c]cc12 + [CH]=O (formyl radical); 417
- C-H: [CH2]C(=O)c1cccc2ccc(C=O)cc12 + [H] (hydrogen atom); 401
- C-H: CC(=O)c1[c]ccc2ccc(C=O)cc12 + [H] (hydrogen atom); 465
- C-H: CC(=O)c1c[c]cc2ccc(C=O)cc12 + [H] (hydrogen atom); 474
- C-H: CC(=O)c1cc[c]c2ccc(C=O)cc12 + [H] (hydrogen atom); 474
- C-H: CC(=O)c1cccc2[c]cc(C=O)cc12 + [H] (hydrogen atom); 473
- C-H: CC(=O)c1cccc2c[c]c(C=O)cc12 + [H] (hydrogen atom); 482
- C-H: CC(=O)c1cccc2ccc([C]=O)cc12 + [H] (hydrogen atom); 383
- C-H: CC(=O)c1cccc2ccc(C=O)[c]c12 + [H] (hydrogen atom); 468

CC(=O)NCNS(=O)(=O)CS(C)(=O)=O

- C-C: [CH3] (methyl radical) + CS(=O)(=O)CS(=O)(=O)NCN[C]=O; 380
- C-N: C[C]=O (acetyl radical) + CS(=O)(=O)CS(=O)(=O)NC[NH]; 416
- C-N: CC([NH])=O + [CH2]NS(=O)(=O)CS(C)(=O)=O; 399
- C-N: [CH2]NC(C)=O + CS(=O)(=O)CS([NH])(=O)=O; 379
- N-S: CC(=O)NC[NH] + CS(=O)(=O)C[S](=O)=O; 343
- C-S: CC(=O)NCN[S](=O)=O + [CH2]S(C)(=O)=O; 316
- C-S: [CH2]S(=O)(=O)NCNC(C)=O + C[S](=O)=O; 301
- C-S: CC(=O)NCNS(=O)(=O)C[S](=O)=O + [CH3] (methyl radical); 317
- C-H: [CH2]C(=O)NCNS(=O)(=O)CS(C)(=O)=O + [H] (hydrogen atom); 412
- N-H: CC(=O)[N]CNS(=O)(=O)CS(C)(=O)=O + [H] (hydrogen atom); 463
- C-H: CC(=O)N[CH]NS(=O)(=O)CS(C)(=O)=O + [H] (hydrogen atom); 397
- N-H: CC(=O)NC[N]S(=O)(=O)CS(C)(=O)=O + [H] (hydrogen atom); 453
- C-H: CC(=O)NCNS(=O)(=O)[CH]S(C)(=O)=O + [H] (hydrogen atom); 421
- C-H: [CH2]S(=O)(=O)CS(=O)(=O)NCNC(C)=O + [H] (hydrogen atom); 439

C#CCNC(=O)NCC(N)=O

- C-C: [C]#C + [CH2]NC(=O)NCC(N)=O; 486
- C-N: C#C[CH2] + [NH]C(=O)NCC(N)=O; 325
- C-N: C#CC[NH] + NC(=O)CN[C]=O; 398
- C-N: C#CCN[C]=O + [NH]CC(N)=O; 393
- C-N: C#CCNC([NH])=O + [CH2]C(N)=O; 374
- C-C: C#CCNC(=O)N[CH2] + N[C]=O; 346
- C-N: C#CCNC(=O)NC[C]=O + [NH2] (amino radical); 427
- C-H: [C]#CCNC(=O)NCC(N)=O + [H] (hydrogen atom); 558
- C-H: C#C[CH]NC(=O)NCC(N)=O + [H] (hydrogen atom); 345
- N-H: C#CC[N]C(=O)NCC(N)=O + [H] (hydrogen atom); 430
- N-H: C#CCNC(=O)[N]CC(N)=O + [H] (hydrogen atom); 429
- C-H: C#CCNC(=O)N[CH]C(N)=O + [H] (hydrogen atom); 353
- N-H: C#CCNC(=O)NCC([NH])=O + [H] (hydrogen atom); 479

COc1cnccc1OC(F)(F)F

- C-O: [CH3] (methyl radical) + [O]c1cnccc1OC(F)(F)F; 271
- C-O: C[O] (methoxy radical) + FC(F)(F)Oc1[c]cncc1; 419
- C-O: COc1[c]ccnc1 + [O]C(F)(F)F; 448
- C-O: COc1cnccc1[O] + F[C](F)F; 334
- C-F: COc1cnccc1O[C](F)F + [F] (fluorine atom); 533
- C-H: [CH2]Oc1cnccc1OC(F)(F)F + [H] (hydrogen atom); 412
- C-H: COc1[c]nccc1OC(F)(F)F + [H] (hydrogen atom); 443
- C-H: COc1cn[c]cc1OC(F)(F)F + [H] (hydrogen atom); 454
- C-H: COc1cnc[c]c1OC(F)(F)F + [H] (hydrogen atom); 478

C#CCC[SiH2]Br

- C-C: [C]#C + [CH2]C[SiH2]Br; 511
- C-C: C#C[CH2] + [CH2][SiH2]Br; 317
- C-Si: C#CC[CH2] + [SiH2]Br; 369
- Br-Si: C#CCC[SiH2] + [Br] (bromine atom); 404
- C-H: [C]#CCC[SiH2]Br + [H] (hydrogen atom); 558
- C-H: C#C[CH]C[SiH2]Br + [H] (hydrogen atom); 364
- C-H: C#CC[CH][SiH2]Br + [H] (hydrogen atom); 411
- Si-H: C#CCC[SiH]Br + [H] (hydrogen atom); 384

OB(O)CNc1cncs1

- B-O: [OH] (hydroxyl radical) + O[B]CNc1cncs1; 616
- C-B: O[B]O + [CH2]Nc1cncs1; 387
- C-N: [CH2]B(O)O + [NH]c1cncs1; 245
- C-N: [NH]CB(O)O + [c]1cncs1; 412
- O-H: [O]B(O)CNc1cncs1 + [H] (hydrogen atom); 446
- C-H: OB(O)[CH]Nc1cncs1 + [H] (hydrogen atom); 336
- N-H: OB(O)C[N]c1cncs1 + [H] (hydrogen atom); 344
- C-H: OB(O)CNc1[c]ncs1 + [H] (hydrogen atom); 481
- C-H: OB(O)CNc1cn[c]s1 + [H] (hydrogen atom); 462

COc1cccc(C=CCN)c1

- C-O: [CH3] (methyl radical) + NCC=Cc1cccc([O])c1; 273
- C-O: C[O] (methoxy radical) + NCC=Cc1c[c]ccc1; 427
- C-C: COc1c[c]ccc1 + [CH]=CCN; 488
- C-C: [CH]=Cc1cccc(OC)c1 + [CH2]N; 392
- C-N: [CH2]C=Cc1cccc(OC)c1 + [NH2] (amino radical); 278
- C-H: [CH2]Oc1cccc(C=CCN)c1 + [H] (hydrogen atom); 408
- C-H: COc1[c]ccc(C=CCN)c1 + [H] (hydrogen atom); 473
- C-H: COc1c[c]cc(C=CCN)c1 + [H] (hydrogen atom); 471
- C-H: COc1cc[c]c(C=CCN)c1 + [H] (hydrogen atom); 474
- C-H: COc1cccc([C]=CCN)c1 + [H] (hydrogen atom); 431
- C-H: COc1cccc(C=[C]CN)c1 + [H] (hydrogen atom); 451
- C-H: COc1cccc(C=C[CH]N)c1 + [H] (hydrogen atom); 308
- N-H: COc1cccc(C=CC[NH])c1 + [H] (hydrogen atom); 421
- C-H: COc1[c]c(C=CCN)ccc1 + [H] (hydrogen atom); 469